# Effects of one substituent (calculated, isolated molecules, 298.15 K, ±0.02 eV)

## Bond dissociation enthalpy

substituent: molecule; product; bond dissociation enthalpy (eV)
cyclobutyl: C1=CC(C2CCC2)C=CN1; [C]1=CNC=CC1C1CCC1 + [H]; 4.885
trimethylsilyl: C[Si](C)(C)C1C=CNC=C1; C[Si](C)(C)C1[C]=CNC=C1 + [H]; 4.889
H: C1=CNC=CC1; [C]1=CNC=CC1 + [H]; 4.891
2-hydroxyethyl: OCCC1C=CNC=C1; OCCC1[C]=CNC=C1 + [H]; 4.898
aminomethyl: NCC1C=CNC=C1; NCC1[C]=CNC=C1 + [H]; 4.899
methoxymethyl: COCC1C=CNC=C1; COCC1[C]=CNC=C1 + [H]; 4.905
isopropenyl: C=C(C)C1C=CNC=C1; C=C(C)C1[C]=CNC=C1 + [H]; 4.910
4-methoxyphenyl: COc1ccc(C2C=CNC=C2)cc1; COc1ccc(C2[C]=CNC=C2)cc1 + [H]; 4.915
4-(trifluoromethyl)phenyl: FC(F)(F)c1ccc(C2C=CNC=C2)cc1; FC(F)(F)c1ccc(C2[C]=CNC=C2)cc1 + [H]; 4.925
4-nitrophenyl: O=[N+]([O-])c1ccc(C2C=CNC=C2)cc1; O=[N+]([O-])c1ccc(C2[C]=CNC=C2)cc1 + [H]; 4.929
dimethylphosphino: CP(C)C1C=CNC=C1; CP(C)C1[C]=CNC=C1 + [H]; 4.929
2-thienyl: C1=CC(c2cccs2)C=CN1; [C]1=CNC=CC1c1cccs1 + [H]; 4.931
chloromethyl: ClCC1C=CNC=C1; ClCC1[C]=CNC=C1 + [H]; 4.940
ethynyl: C#CC1C=CNC=C1; C#CC1[C]=CNC=C1 + [H]; 4.950
methylsulfinyl: CS(=O)C1C=CNC=C1; CS(=O)C1[C]=CNC=C1 + [H]; 4.960
carboxy: O=C(O)C1C=CNC=C1; O=C(O)C1[C]=CNC=C1 + [H]; 4.962
trifluoromethyl: FC(F)(F)C1C=CNC=C1; FC(F)(F)C1[C]=CNC=C1 + [H]; 4.966
nitro: O=[N+]([O-])C1C=CNC=C1; O=[N+]([O-])C1[C]=CNC=C1 + [H]; 4.977
trifluoromethoxy: FC(F)(F)OC1C=CNC=C1; FC(F)(F)OC1[C]=CNC=C1 + [H]; 4.988
methylsulfonyl: CS(=O)(=O)C1C=CNC=C1; CS(=O)(=O)C1[C]=CNC=C1 + [H]; 5.006

substituent: molecule; product; bond dissociation enthalpy (eV)
dimethylamino: CN(C)c1cccc(CCC(N)=O)c1; CN(C)c1c[c]cc(CCC(N)=O)c1 + [H]; 4.856
tert-butyl: CC(C)(C)c1cccc(CCC(N)=O)c1; CC(C)(C)c1c[c]cc(CCC(N)=O)c1 + [H]; 4.862
isopropyl: CC(C)c1cccc(CCC(N)=O)c1; CC(C)c1c[c]cc(CCC(N)=O)c1 + [H]; 4.868
cyclopropyl: NC(=O)CCc1cccc(C2CC2)c1; NC(=O)CCc1c[c]cc(C2CC2)c1 + [H]; 4.868
methyl: Cc1cccc(CCC(N)=O)c1; Cc1c[c]cc(CCC(N)=O)c1 + [H]; 4.870
methylthio: CSc1cccc(CCC(N)=O)c1; CSc1c[c]cc(CCC(N)=O)c1 + [H]; 4.873
phenyl: NC(=O)CCc1cccc(-c2ccccc2)c1; NC(=O)CCc1c[c]cc(-c2ccccc2)c1 + [H]; 4.873
methoxy: COc1cccc(CCC(N)=O)c1; COc1c[c]cc(CCC(N)=O)c1 + [H]; 4.874
H: NC(=O)CCc1ccccc1; NC(=O)CCc1c[c]ccc1 + [H]; 4.877
acetyl: CC(=O)c1cccc(CCC(N)=O)c1; CC(=O)c1c[c]cc(CCC(N)=O)c1 + [H]; 4.877
vinyl: C=Cc1cccc(CCC(N)=O)c1; C=Cc1c[c]cc(CCC(N)=O)c1 + [H]; 4.878
hydroxy: NC(=O)CCc1cccc(O)c1; NC(=O)CCc1c[c]cc(O)c1 + [H]; 4.879
bromo: NC(=O)CCc1cccc(Br)c1; NC(=O)CCc1c[c]cc(Br)c1 + [H]; 4.884
ethynyl: C#Cc1cccc(CCC(N)=O)c1; C#Cc1c[c]cc(CCC(N)=O)c1 + [H]; 4.889
methoxycarbonyl: COC(=O)c1cccc(CCC(N)=O)c1; COC(=O)c1c[c]cc(CCC(N)=O)c1 + [H]; 4.891
formyl: NC(=O)CCc1cccc(C=O)c1; NC(=O)CCc1c[c]cc(C=O)c1 + [H]; 4.892
acetoxy: CC(=O)Oc1cccc(CCC(N)=O)c1; CC(=O)Oc1c[c]cc(CCC(N)=O)c1 + [H]; 4.901
methylsulfonyl: CS(=O)(=O)c1cccc(CCC(N)=O)c1; CS(=O)(=O)c1c[c]cc(CCC(N)=O)c1 + [H]; 4.902
trifluoromethyl: NC(=O)CCc1cccc(C(F)(F)F)c1; NC(=O)CCc1c[c]cc(C(F)(F)F)c1 + [H]; 4.905
nitro: NC(=O)CCc1cccc([N+](=O)[O-])c1; NC(=O)CCc1c[c]cc([N+](=O)[O-])c1 + [H]; 4.913

## Proton affinity

substituent: molecule; product; proton affinity (eV)
fluoro: Nc1cccc(S(=O)(=O)NCF)c1; Nc1cccc(S(=O)(=[OH+])NCF)c1; 8.455
nitro: Nc1cccc(S(=O)(=O)NC[N+](=O)[O-])c1; Nc1cccc(S(=O)(=[OH+])NC[N+](=O)[O-])c1; 8.527
trifluoromethyl: Nc1cccc(S(=O)(=O)NCC(F)(F)F)c1; Nc1cccc(S(=O)(=[OH+])NCC(F)(F)F)c1; 8.561
mercapto: Nc1cccc(S(=O)(=O)NCS)c1; Nc1cccc(S(=O)(=[OH+])NCS)c1; 8.625
ethynyl: C#CCNS(=O)(=O)c1cccc(N)c1; C#CCNS(=O)(=[OH+])c1cccc(N)c1; 8.655
hydroxy: Nc1cccc(S(=O)(=O)NCO)c1; Nc1cccc(S(=O)(=[OH+])NCO)c1; 8.717
H: CNS(=O)(=O)c1cccc(N)c1; CNS(=O)(=[OH+])c1cccc(N)c1; 8.729
vinyl: C=CCNS(=O)(=O)c1cccc(N)c1; C=CCNS(=O)(=[OH+])c1cccc(N)c1; 8.764
methyl: CCNS(=O)(=O)c1cccc(N)c1; CCNS(=O)(=[OH+])c1cccc(N)c1; 8.790
ethyl: CCCNS(=O)(=O)c1cccc(N)c1; CCCNS(=O)(=[OH+])c1cccc(N)c1; 8.817
cyclopropyl: Nc1cccc(S(=O)(=O)NCC2CC2)c1; Nc1cccc(S(=O)(=[OH+])NCC2CC2)c1; 8.842
methylthio: CSCNS(=O)(=O)c1cccc(N)c1; CSCNS(=O)(=[OH+])c1cccc(N)c1; 8.859
tert-butyl: CC(C)(C)CNS(=O)(=O)c1cccc(N)c1; CC(C)(C)CNS(=O)(=[OH+])c1cccc(N)c1; 8.860
phenyl: Nc1cccc(S(=O)(=O)NCc2ccccc2)c1; Nc1cccc(S(=O)(=[OH+])NCc2ccccc2)c1; 8.868
acetoxy: CC(=O)OCNS(=O)(=O)c1cccc(N)c1; CC(=O)OCNS(=O)(=[OH+])c1cccc(N)c1; 8.886
methoxy: COCNS(=O)(=O)c1cccc(N)c1; COCNS(=O)(=[OH+])c1cccc(N)c1; 8.908
formyl: Nc1cccc(S(=O)(=O)NCC=O)c1; Nc1cccc(S(=O)(=[OH+])NCC=O)c1; 8.925
methylsulfonyl: CS(=O)(=O)CNS(=O)(=O)c1cccc(N)c1; CS(=O)(=O)CNS(=O)(=[OH+])c1cccc(N)c1; 8.960
carboxy: Nc1cccc(S(=O)(=O)NCC(=O)O)c1; Nc1cccc(S(=O)(=[OH+])NCC(=O)O)c1; 8.995
acetyl: CC(=O)CNS(=O)(=O)c1cccc(N)c1; CC(=O)CNS(=O)(=[OH+])c1cccc(N)c1; 9.067